Calculated positions (Å), relaxed positions (Å), forces (kcal/mol/Å, ±0.2) and work on the way back, half of force times distance (kcal/mol), distorted molecules. Atoms in the order of the SMILES, hydrogens last

CC#C[C@H](O)CC(=O)C[N+](=O)[O-]

atom x y z x0 y0 z0 Fx Fy Fz work
C1 0.869 -3.604 -1.039 0.938 -3.557 -1.104 88.1 63.4 14.3 4.1
C2 1.022 -2.325 -0.177 0.936 -2.390 -0.227 -24.7 -109.6 -64.7 6.2
C3 0.979 -1.423 0.578 0.931 -1.438 0.514 -7.1 34.4 16.1 -0.6
C4 0.941 -0.283 1.421 0.911 -0.266 1.400 -115.3 32.4 -9.1 2.1
O5 0.289 -0.479 2.646 0.171 -0.487 2.584 -120.6 -29.1 7.2 7.0
C6 0.437 1.010 0.703 0.418 0.975 0.655 -57.6 -63.5 -33.7 2.5
C7 -1.099 0.992 0.269 -1.018 0.869 0.222 23.0 -223.5 75.5 12.9
O8 -1.746 -0.055 0.748 -1.775 0.003 0.591 33.6 112.4 -47.3 6.5
C9 -1.629 1.756 -0.817 -1.578 1.906 -0.752 -21.6 97.6 92.2 9.8
N10 -0.652 2.925 -0.838 -0.662 3.059 -0.939 19.7 109.6 -34.1 9.0
O11 -0.003 3.026 -1.863 0.068 3.049 -1.920 5.4 -35.2 -23.4 0.5
O12 -0.526 3.919 -0.032 -0.677 3.919 -0.073 -40.7 -78.6 3.8 3.0
H13 1.781 -3.494 -1.707 1.826 -3.563 -1.732 -19.5 -16.0 14.7 -0.1
H14 0.081 -3.542 -1.721 0.062 -3.555 -1.750 -37.4 -2.1 -10.5 0.5
H15 0.978 -4.513 -0.460 0.928 -4.473 -0.518 -8.1 1.7 0.2 0.2
H16 1.815 -0.165 1.828 1.930 -0.068 1.731 129.0 33.0 26.9 7.7
H17 -0.767 -0.690 2.461 -0.719 -0.727 2.305 95.1 19.6 9.0 1.2
H18 0.987 1.096 -0.185 1.042 1.170 -0.219 19.7 9.4 -33.1 1.5
H19 0.423 1.900 1.172 0.499 1.849 1.309 27.8 65.0 57.3 3.3
H20 -2.532 2.171 -0.307 -2.513 2.289 -0.357 5.6 1.1 -20.0 0.6
H21 -1.873 1.405 -1.757 -1.718 1.438 -1.722 5.7 -22.2 -41.3 -0.6

Sum of the work: 77.2 kcal/mol. Energy above the relaxed shape: 79.6 kcal/mol

Nc1ccc(/C=C/C(=O)O)cc1

atom x y z x0 y0 z0 Fx Fy Fz work
N1 -3.917 -0.826 -1.170 -3.860 -0.749 -1.221 39.2 64.0 28.1 2.9
C2 -2.545 -0.373 -0.714 -2.545 -0.597 -0.798 -112.4 -449.9 -154.2 56.9
C3 -1.495 -1.696 -0.945 -1.666 -1.682 -0.792 -293.4 89.2 -31.4 23.3
C4 -0.358 -1.689 -0.581 -0.342 -1.504 -0.422 205.6 157.2 100.6 24.2
C5 0.123 -0.168 -0.065 0.152 -0.251 -0.048 57.8 -100.2 8.8 5.1
C6 1.545 -0.106 0.331 1.550 -0.131 0.339 49.6 4.6 8.3 0.1
C7 2.317 0.972 0.679 2.186 0.981 0.739 -14.5 -21.6 -37.0 -0.3
C8 3.786 1.154 0.996 3.610 0.913 1.093 -211.5 -333.6 -68.0 55.5
O9 4.080 -0.093 1.098 4.310 -0.070 1.072 99.1 70.7 1.4 12.2
O10 4.090 2.145 1.562 4.084 2.125 1.464 186.5 156.0 73.5 -5.7
C11 -0.763 0.807 0.093 -0.738 0.830 -0.061 83.5 39.2 -32.1 4.0
C12 -2.022 0.615 -0.376 -2.059 0.664 -0.430 32.4 315.5 90.2 4.7
H13 -4.367 0.006 -0.727 -4.501 -0.056 -0.872 -31.9 -44.6 -17.4 4.8
H14 -4.321 -1.827 -1.123 -4.228 -1.680 -1.139 32.9 62.9 17.0 6.0
H15 -2.116 -2.482 -1.150 -2.022 -2.661 -1.082 -21.8 -52.6 -23.4 2.9
H16 0.255 -2.483 -0.527 0.327 -2.355 -0.420 56.3 -53.1 3.2 -1.2
H17 2.157 -0.989 0.353 2.142 -1.040 0.299 -10.3 -20.8 -5.1 0.7
H18 1.768 1.771 0.539 1.705 1.944 0.820 -55.8 111.7 -4.1 10.8
H19 5.143 1.956 1.621 5.016 1.989 1.679 -59.8 28.6 19.0 4.8
H20 -0.426 1.879 0.040 -0.395 1.816 0.219 -2.7 -29.1 24.7 3.1
H21 -2.509 1.571 -0.303 -2.728 1.514 -0.440 -28.6 5.7 -2.3 3.1

Sum of the work: 217.9 kcal/mol. Energy above the relaxed shape: 218.0 kcal/mol

CC(=O)/C=C/[C@H](O)C(=O)O

atom x y z x0 y0 z0 Fx Fy Fz work
C1 2.931 0.986 1.203 2.947 0.981 1.201 28.0 6.5 -20.3 0.2
C2 2.040 0.747 0.012 2.028 0.749 0.032 -32.2 -1.1 54.9 0.7
O3 2.452 0.725 -1.098 2.429 0.746 -1.113 15.3 -1.3 -48.9 0.2
C4 0.571 0.533 0.359 0.596 0.519 0.368 53.9 7.7 -16.4 0.5
C5 -0.293 0.306 -0.589 -0.296 0.278 -0.591 -28.4 -17.7 -44.4 0.3
C6 -1.755 0.036 -0.331 -1.754 0.040 -0.320 -4.6 7.0 3.3 0.0
O7 -2.062 0.149 1.037 -2.086 0.179 1.030 -4.3 -1.9 -0.7 0.0
C8 -2.164 -1.341 -0.825 -2.146 -1.349 -0.794 19.1 25.9 31.8 0.6
O9 -2.555 -2.157 -0.044 -2.593 -2.189 -0.059 -13.2 -24.0 1.0 0.6
O10 -1.968 -1.500 -2.106 -1.944 -1.523 -2.103 -3.4 -15.7 -26.7 0.1
H11 2.918 0.155 1.883 2.906 0.126 1.876 -1.7 -9.5 6.6 0.1
H12 2.630 1.864 1.737 2.612 1.851 1.766 -9.9 11.0 8.6 0.1
H13 3.963 1.173 0.848 3.965 1.132 0.852 -12.8 -6.8 4.5 0.1
H14 0.305 0.560 1.361 0.288 0.552 1.405 -12.5 2.1 37.6 0.9
H15 0.040 0.233 -1.643 0.026 0.256 -1.626 -4.2 4.8 16.2 0.2
H16 -2.357 0.743 -0.928 -2.333 0.750 -0.922 3.4 0.7 5.6 0.1
H17 -2.448 -0.693 1.344 -2.435 -0.673 1.317 6.1 8.3 -10.6 0.3
H18 -2.215 -2.415 -2.318 -2.210 -2.428 -2.316 1.5 4.2 -2.0 0.0

Sum of the work: 5.2 kcal/mol. Energy above the relaxed shape: 5.2 kcal/mol

NC(=O)CSSCc1ccc(N)cc1

atom x y z x0 y0 z0 Fx Fy Fz work
N1 1.948 -1.765 -2.879 1.948 -1.765 -2.879 -7.0 2.9 -0.3 0.0
C2 1.259 -1.770 -1.710 1.259 -1.770 -1.710 -9.6 8.6 16.1 0.0
O3 1.609 -2.397 -0.731 1.609 -2.397 -0.731 3.9 -4.3 0.2 0.0
C4 -0.076 -0.992 -1.622 -0.056 -1.010 -1.705 23.9 -32.0 -126.9 5.8
S5 -0.121 0.500 -2.709 -0.121 0.500 -2.709 -1.2 -5.6 12.7 0.0
S6 1.371 1.648 -1.943 1.371 1.648 -1.943 0.7 1.2 -0.6 0.0
C7 0.546 2.527 -0.564 0.546 2.527 -0.564 0.3 0.6 0.0 0.0
C8 -0.038 1.598 0.449 -0.038 1.598 0.449 0.1 -0.1 0.4 0.0
C9 -1.414 1.408 0.530 -1.414 1.408 0.530 0.0 0.1 -0.1 0.0
C10 -1.959 0.468 1.398 -1.959 0.468 1.398 -0.7 0.5 -0.3 0.0
C11 -1.131 -0.308 2.208 -1.131 -0.308 2.208 0.0 -0.9 0.9 0.0
N12 -1.668 -1.222 3.115 -1.668 -1.222 3.115 -0.5 0.4 -0.6 0.0
C13 0.253 -0.112 2.139 0.253 -0.112 2.139 -0.1 -0.1 0.1 0.0
C14 0.785 0.826 1.273 0.785 0.826 1.273 0.4 0.5 -0.6 0.0
H15 2.857 -2.191 -2.878 2.857 -2.191 -2.878 -0.7 -0.4 1.0 0.0
H16 1.728 -1.080 -3.580 1.728 -1.080 -3.580 0.1 -0.1 0.3 0.0
H17 -0.318 -0.798 -0.673 -0.318 -0.798 -0.673 -20.0 16.6 81.4 0.0
H18 -0.827 -1.654 -2.136 -0.827 -1.654 -2.136 10.0 12.5 16.2 0.0
H19 -0.211 3.185 -0.984 -0.211 3.185 -0.984 -0.2 0.2 -0.1 0.0
H20 1.348 3.139 -0.147 1.348 3.139 -0.147 -0.2 -0.3 -0.1 0.0
H21 -2.071 1.988 -0.105 -2.071 1.988 -0.105 0.1 -0.1 0.0 0.0
H22 -3.032 0.335 1.447 -3.032 0.335 1.447 0.3 0.0 0.0 0.0
H23 -1.045 -1.973 3.359 -1.045 -1.973 3.359 0.2 -0.3 0.0 0.0
H24 -2.578 -1.571 2.861 -2.578 -1.571 2.861 0.6 0.2 0.2 0.0
H25 0.908 -0.710 2.757 0.908 -0.710 2.757 0.0 -0.1 0.0 0.0
H26 1.860 0.937 1.208 1.860 0.937 1.208 -0.2 0.0 0.0 0.0

Sum of the work: 5.8 kcal/mol. Energy above the relaxed shape: 5.4 kcal/mol

C=C[C@H](O/C=C/N)c1ccncc1

atom x y z x0 y0 z0 Fx Fy Fz work
C1 2.604 -1.829 1.329 2.602 -1.873 1.335 42.5 -80.3 44.2 1.9
C2 2.285 -0.744 0.720 2.230 -0.755 0.717 -77.9 15.4 -40.5 2.1
C3 0.928 -0.638 -0.026 0.929 -0.615 -0.014 21.1 45.0 32.0 0.7
O4 1.242 -0.176 -1.309 1.249 -0.186 -1.325 -7.1 -7.1 -14.8 0.1
C5 0.238 -0.261 -2.252 0.243 -0.245 -2.254 29.8 22.4 -15.6 0.3
C6 -1.029 -0.576 -2.082 -1.021 -0.635 -2.066 -27.3 -26.6 29.8 0.9
N7 -1.967 -0.812 -3.112 -1.944 -0.810 -3.120 5.5 10.5 -7.5 0.1
C8 0.009 0.389 0.704 0.031 0.371 0.704 12.8 -40.2 4.1 0.5
C9 -0.818 -0.072 1.731 -0.812 -0.050 1.725 -1.8 33.1 -5.2 0.4
C10 -1.610 0.916 2.380 -1.592 0.891 2.386 21.3 -40.1 -16.3 0.6
N11 -1.604 2.195 2.075 -1.582 2.196 2.100 1.5 14.2 0.5 0.0
C12 -0.758 2.593 1.110 -0.764 2.588 1.120 -8.7 -21.6 13.2 0.1
C13 0.057 1.742 0.410 0.053 1.726 0.398 -9.6 -16.0 7.6 0.1
H14 1.956 -2.741 1.294 1.980 -2.758 1.316 15.3 21.6 1.6 0.0
H15 3.597 -1.941 1.865 3.537 -1.932 1.872 -33.1 3.6 -14.3 1.0
H16 2.839 0.128 0.731 2.854 0.130 0.732 27.5 35.9 -0.4 0.2
H17 0.445 -1.590 -0.033 0.430 -1.590 -0.058 -7.9 -18.2 -4.0 0.1
H18 0.628 0.082 -3.213 0.611 0.049 -3.229 -3.6 -6.1 5.1 0.1
H19 -1.405 -0.885 -1.091 -1.401 -0.904 -1.092 5.8 7.8 -13.8 -0.1
H20 -1.615 -0.463 -4.003 -1.591 -0.469 -4.002 -7.3 -2.7 5.6 -0.1
H21 -2.858 -0.375 -2.898 -2.828 -0.365 -2.926 5.0 -1.5 -3.8 0.1
H22 -0.843 -1.125 2.009 -0.867 -1.093 2.005 -2.3 6.9 0.0 0.1
H23 -2.247 0.563 3.155 -2.260 0.584 3.179 -14.3 3.6 14.0 0.3
H24 -0.736 3.617 0.900 -0.767 3.647 0.896 -2.5 32.0 -5.1 0.5
H25 0.667 2.093 -0.374 0.682 2.098 -0.398 15.2 8.5 -16.7 0.3

Sum of the work: 10.6 kcal/mol. Energy above the relaxed shape: 10.6 kcal/mol